**Torsional profiles of COCC(=O)F, calculated (isolated molecules, the rest relaxed at each angle, atoms numbered as in the SMILES, hydrogens last, from a machine-learned potential, ±0.4 kJ/mol)**

| C1-O2-C3-C4 angle (degrees) | relative energy (kJ/mol) |
| --- | --- |
| -120 | 11 |
| -60 | 3 |
| 0 | 28 |
| 60 | 3 |
| 120 | 11 |
| 180 | 6 |